Computed tautomeric equilibria (isolated molecules, 298.15 K, ±0.6 kcal/mol):

tautomer A: tautomer B; ΔH (A to B) (kcal/mol); ΔG (A to B) (kcal/mol)
CC1CC(=O)N(F)C1: CC1C=C(O)N(F)C1; 15.8; 15.7
O=C(O)C(Nc1cccs1)B(O)O: OB(O)C(Nc1cccs1)=C(O)O; 10.0; 10.4
O=C(O)C(Nc1cccs1)B(O)O: OB(O)C(N=C1CC=CS1)=C(O)O; 16.5; 16.8
O=C(O)C(Nc1cccs1)B(O)O: O=C(O)C(N=C1CC=CS1)B(O)O; 2.1; 2.1
O=C(O)C(Nc1cccs1)B(O)O: OB(O)C(=Nc1cccs1)C(O)O; 19.4; 19.5
C=CC(NC(C)=O)OC(=O)COC(F)(F)F: C=CC(NC(C)=O)OC(O)=COC(F)(F)F; 21.2; 21.5
C=CC(NC(C)=O)OC(=O)COC(F)(F)F: C=CC(NC(=C)O)OC(O)=COC(F)(F)F; 49.9; 51.0
C=CC(NC(C)=O)OC(=O)COC(F)(F)F: C=CC(NC(=C)O)OC(=O)COC(F)(F)F; 23.2; 24.3
C=CC(NC(C)=O)OC(=O)COC(F)(F)F: C=CC(N=C(C)O)OC(O)=COC(F)(F)F; 36.6; 37.1